Geometry and vibrations, calculated (isolated molecules, Å, at the energy minimum)

CC(C)(C)c1cccc(Br)n1, C9H12BrN

Vibrational wavenumbers, cm⁻¹: 40, 115, 131, 163, 235, 262, 286, 306, 312, 326, 327, 364, 384, 448, 491, 544, 635, 662, 758, 772, 811, 874, 914, 951, 959, 966, 1001, 1006, 1049, 1053, 1110, 1145, 1164, 1192, 1247, 1255, 1281, 1325, 1395, 1397, 1427, 1437, 1468, 1484, 1497, 1498, 1507, 1513, 1532, 1604, 1626, 3029, 3030, 3034, 3102, 3105, 3107, 3112, 3130, 3133, 3194, 3228, 3231
Zero-point energy: 119.6 kcal/mol
Entropy at 298.15 K (vibrations below 60 cm^-1 counted as 60): 434.8 J/(mol K)
Rotational constants (GHz): 1.535, 0.436, 0.367

23
CC(C)(C)c1cccc(Br)n1
C 0.3062 0.3707 1.5906
H 2.5035 0.5431 -0.1901
H 0.6727 -1.9764 -2.2381
C 0.1107 -1.6672 -1.3560
H -0.6218 0.8238 -2.2420
H -0.9448 -1.6104 -1.6138
H 2.6504 -0.7163 -1.4120
H 0.9905 0.4310 -2.8636
Br -4.1752 0.7335 0.6785
H 2.2798 -1.1581 0.2517
C 0.6158 -0.3066 -0.8679
C 0.4296 0.7317 -1.9779
C 2.0976 -0.4128 -0.5233
N -1.5405 0.2275 0.0887
C -2.3242 0.5879 1.0767
H 1.3646 0.2774 1.7737
H -2.6123 1.1565 3.1353
C -0.5493 0.7496 2.6214
H 0.7927 1.7097 -1.6590
C -0.2202 0.1143 0.3288
C -1.9055 0.8666 2.3744
H -0.1578 0.9525 3.6084
H 0.2376 -2.4281 -0.5846

CC(C)(C)c1cccc(C(N)=O)n1, C10H14N2O

Vibrational wavenumbers, cm⁻¹: 39, 57, 120, 136, 161, 229, 253, 265, 275, 313, 318, 325, 328, 381, 385, 441, 449, 528, 556, 571, 617, 655, 691, 764, 778, 811, 850, 899, 943, 950, 957, 963, 1014, 1019, 1049, 1052, 1093, 1108, 1165, 1188, 1196, 1247, 1256, 1289, 1325, 1394, 1396, 1398, 1427, 1451, 1484, 1493, 1495, 1500, 1507, 1513, 1531, 1595, 1621, 1639, 1765, 3029, 3031, 3034, 3103, 3105, 3108, 3111, 3127, 3130, 3193, 3225, 3230, 3600, 3750
Zero-point energy: 143.0 kcal/mol
Entropy at 298.15 K (vibrations below 60 cm^-1 counted as 60): 463.8 J/(mol K)
Rotational constants (GHz): 1.432, 0.542, 0.430

27
CC(C)(C)c1cccc(C(N)=O)n1
O 0.3117 3.6949 -2.4315
H -1.5404 0.2780 2.1812
C -0.0717 1.9146 -0.8973
C -0.5375 -2.0004 1.8979
H -1.5159 -2.1547 -0.6526
H 1.8885 -2.5674 0.8124
C 0.5323 2.5357 -2.1293
H -0.1928 -1.4799 2.7920
C 0.0723 -1.4112 0.6299
H 1.9791 -0.9778 1.5795
C -0.4289 -2.2057 -0.5797
H -0.2374 -3.0445 1.9850
H -2.0593 2.6500 1.7140
H -1.6272 -1.9694 1.8756
H 2.0628 -1.1111 -0.1796
C -1.4217 2.0909 1.0437
H -0.1407 -3.2530 -0.4817
C -0.8862 2.6914 -0.0836
C -1.1290 0.7577 1.3072
N 1.3206 1.7000 -2.8359
H -0.0048 -1.8105 -1.5006
H 1.7538 2.0320 -3.6756
H -1.0715 3.7200 -0.3509
C -0.3018 0.0501 0.4349
N 0.2166 0.6361 -0.6525
C 1.5971 -1.5210 0.7142
H 1.4320 0.7550 -2.5168